Bonds broken and formed, calculated (isolated molecules, 298.15 K, bond dissociation enthalpies in kcal/mol, machine-learned potential, ±0.5 kcal/mol)

COCC(=O)N(C)CC1CC1 + Br (hydrogen bromide) -> COCC(=O)N(C)CBr + C1CC1 (cyclopropane); broken C-C in COCC(=O)N(C)CC1CC1 91.7, Br-H in Br (hydrogen bromide) 87.2; formed C-Br in COCC(=O)N(C)CBr 65.7, C-H in C1CC1 (cyclopropane) 108.7; ΔH 178.9 - 174.4 = 4.5 kcal/mol

COCC(=O)N(C)CC=O + O (water) -> CN(CC=O)C(=O)CO + CO (methanol); broken C-O in COCC(=O)N(C)CC=O 81.0, O-H in O (water) 118.6; formed C-O in CN(CC=O)C(=O)CO 93.2, O-H in CO (methanol) 104.7; ΔH 199.6 - 197.9 = 1.7 kcal/mol